Computed proton affinities (isolated molecules, 298.15 K, machine-learned potential, ±2 kJ/mol):

CS(=O)(=O)CC(C=O)C(F)F:

ion formed: atom, proton affinity (kJ/mol)
CS(=O)(=[OH+])CC(C=O)C(F)F: O, 835.1

CS(=O)C(C=O)Cc1ccc([N+](=O)[O-])cc1:

CS(=[OH+])C(C=O)Cc1ccc([N+](=O)[O-])cc1: O, 866.5

CSCC(C=O)CC(C)=O:

CSCC(C=O)CC(C)=[OH+]: O, 881.2
C[SH+]CC(C=O)CC(C)=O: S, 857.7